Computed bond lengths and angles of CC(C)(C)/C=C(\c1ccco1)C1CC1 (isolated molecules, atoms numbered as in the SMILES, hydrogens last)

bond: length (Å)
- C1-C2: 1.533
- C2-C3: 1.531
- C2-C4: 1.533
- C2-C5: 1.516
- C5=C6: 1.345
- C6-C7: 1.461
- C7:C8: 1.364
- C8:C9: 1.429
- C9:C10: 1.355
- C10:O11: 1.359
- C6-C12: 1.494
- C12-C13: 1.510
- C13-C14: 1.503
- O11:C7: 1.366
- C14-C12: 1.498
- C1-H15: 1.091
- C1-H16: 1.091
- C1-H17: 1.090
- C3-H18: 1.091
- C3-H19: 1.091
- C3-H20: 1.086
- C4-H21: 1.091
- C4-H22: 1.087
- C4-H23: 1.092
- C5-H24: 1.085
- C8-H25: 1.075
- C9-H26: 1.075
- C10-H27: 1.074
- C12-H28: 1.083
- C13-H29: 1.080
- C13-H30: 1.080
- C14-H31: 1.079
- C14-H32: 1.079

angle: value (degrees)
- C1-C2-C3: 107.6
- C1-C2-C4: 108.2
- C1-C2-C5: 106.7
- C3-C2-C4: 110.6
- C3-C2-C5: 112.7
- C4-C2-C5: 110.8
- C2-C5-C6: 132.1
- C5-C6-C7: 127.0
- C5-C6-C12: 120.9
- C7-C6-C12: 112.1
- C6-C7-C8: 130.9
- C6-C7-O11: 119.6
- C8-C7-O11: 109.4
- C7-C8-C9: 106.8